**Enthalpies of isomers, computed (isolated molecules, 298.15 K, ±0.9 kJ/mol)**

**C9H12N2O**

isomer	relative enthalpy (kJ/mol)
N/C=C\OCc1ccc(N)cc1	0
N/C=C/OCc1ccc(N)cc1	14

**C10H12O2**

isomer	relative enthalpy (kJ/mol)
C=CC[C@H]1C(=O)OC[C@@H]1C#CC	0
C=CC[C@H]1C(=O)OC[C@H]1C#CC	5

**C12H15Br**

isomer	relative enthalpy (kJ/mol)
Br[C@H]1CC[C@@H](Cc2ccccc2)C1	0
Br[C@H]1CC[C@H](Cc2ccccc2)C1	0